# Electron affinities of radicals (computed, isolated molecules, 298.15 K, ±2 kJ/mol)

{"radical": "CC([CH]C=O)[Si](C)(C)C", "anion": "CC([CH-]C=O)[Si](C)(C)C", "electron_affinity_kj_per_mol": 171}
{"radical": "CC([CH]C=O)c1ccccc1", "anion": "CC([CH-]C=O)c1ccccc1", "electron_affinity_kj_per_mol": 194}
{"radical": "CC([CH]C=O)c1ccc(F)cc1", "anion": "CC([CH-]C=O)c1ccc(F)cc1", "electron_affinity_kj_per_mol": 205}
{"radical": "C[C](CC=O)S(C)(=O)=O", "anion": "C[C-](CC=O)S(C)(=O)=O", "electron_affinity_kj_per_mol": 207}
{"radical": "CC([CH]C=O)c1ccc(C(F)(F)F)cc1", "anion": "CC([CH-]C=O)c1ccc(C(F)(F)F)cc1", "electron_affinity_kj_per_mol": 221}
{"radical": "[CH2]S(=O)(=O)C(C)CC=O", "anion": "[CH2-]S(=O)(=O)C(C)CC=O", "electron_affinity_kj_per_mol": 239}
{"radical": "CC([CH]C=O)[N+](=O)[O-]", "anion": "CC([CH-]C=O)[N+](=O)[O-]", "electron_affinity_kj_per_mol": 247}
{"radical": "CC([CH]C=O)S(C)(=O)=O", "anion": "CC([CH-]C=O)S(C)(=O)=O", "electron_affinity_kj_per_mol": 259}